Calculated enthalpies of isomers (gas phase, 298.15 K)

C14H25NO (±3 kJ/mol):

| isomer | enthalpy above the lowest of these (kJ/mol) |
| --- | --- |
| C1CC[C@]23CCCC[C@H]2CNC[C@H]3COC1 | 146.0 |
| OC/C=C/[C@H]1CCCCN[C@@H]2CCCC[C@@H]12 | 171.3 |
| C1CC[C@H]2CCCN[C@H]2[C@H]2COCC[C@@H]2C1 | 149.1 |
| CC[C@H]1CCC[C@@H](C(=O)NC2CCCC2)C1 | 0.0 |
| C1CC[C@H]2[C@H](CC[C@H]3COCC[C@@H]32)CNC1 | 125.7 |
| C1CO[C@]23CCCNCC[C@@H]2CCC[C@@H]3C1 | 130.3 |

C11H12F3NO3 (±3 kJ/mol):

| isomer | enthalpy above the lowest of these (kJ/mol) |
| --- | --- |
| NC(=O)COCOCc1ccc(C(F)(F)F)cc1 | 35.3 |
| NCCOC(=O)OCc1ccc(C(F)(F)F)cc1 | 0.0 |

C12H14O3 (±1 kJ/mol):

| isomer | enthalpy above the lowest of these (kJ/mol) |
| --- | --- |
| COC(=O)C/C=C\c1ccc(OC)cc1 | 4.6 |
| COC(=O)C/C=C/c1ccc(OC)cc1 | 0.0 |

C7H13BO2S (±2 kJ/mol):

| isomer | enthalpy above the lowest of these (kJ/mol) |
| --- | --- |
| C=C[C@H](S)C[C@@H](C=C)B(O)O | 142.4 |
| OB(O)[C@H]1CS[C@@H]2CCC[C@@H]21 | 0.0 |

C6H11NO2 (±1.7 kJ/mol):

| isomer | enthalpy above the lowest of these (kJ/mol) |
| --- | --- |
| COC/C=C\CC(N)=O | 28.0 |
| CC(=O)NC/C=C\CO | 0.0 |
| CC(C)C/C=C/[N+](=O)[O-] | 267.9 |
| CC(=O)O/C=C\CCN | 10.7 |
| CC(=O)OC/C=C\CN | 15.2 |
| CO/C=C/CNC(C)=O | 32.4 |

C12H22N2OSSi (±1.1 kJ/mol):

| isomer | enthalpy above the lowest of these (kJ/mol) |
| --- | --- |
| C[Si](C)(C)[C@H]1CCCCC[C@@H]1Sc1ncno1 | 0.5 |
| C[Si](C)(C)[C@H]1CCCCC[C@H]1Sc1ncno1 | 0.0 |

C10H12OS (±0.9 kJ/mol):

| isomer | enthalpy above the lowest of these (kJ/mol) |
| --- | --- |
| C#CC/C=C\S[C@H](C=C)C(C)=O | 2.7 |
| C#CC/C=C/S[C@H](C=C)C(C)=O | 0.0 |

C20H24OS (±4 kJ/mol):

| isomer | enthalpy above the lowest of these (kJ/mol) |
| --- | --- |
| C(#C[C@H]1C[C@H]2CCCC[C@H]2[C@H]2CSCO[C@@H]21)c1ccccc1 | 179.7 |
| c1ccc2cc(SC[C@H]3C[C@H]4CCCC[C@H]4CO3)ccc2c1 | 0.0 |